## Conformers of CCc1cscc1C(=O)OC, computed (isolated molecules, atoms numbered as in the SMILES, hydrogens last, ±0.1 kcal/mol)

| conformer | shape | energy above the lowest (kcal/mol) |
| --- | --- | --- |
| 1 | C1-C2-C3-C4 100°; C6-C7-C8-O9 -178°; C7-C8-O10-C11 180° | 0.00 |
| 2 | C1-C2-C3-C4 0°; C6-C7-C8-O9 179°; C7-C8-O10-C11 -180° | 0.13 |
| 3 | C1-C2-C3-C4 101°; C6-C7-C8-O9 -1°; C7-C8-O10-C11 -180° | 1.10 |
| 4 | C1-C2-C3-C4 1°; C6-C7-C8-O9 0°; C7-C8-O10-C11 -180° | 1.12 |